# Conformers (computed, gas phase, atoms numbered as in the SMILES, hydrogens last, machine-learned potential, ±0.4 kJ/mol)

## CC(C)c1ccnc(CO)c1

conformer: shape | energy above the lowest (kJ/mol)
1: C1-C2-C4-C5 62°; N7-C8-C9-O10 0°; C8-C9-O10-H23 0°; hydrogen bond O10-H···N7 1.97 Å | 0.00
2: C1-C2-C4-C5 -118°; N7-C8-C9-O10 0°; C8-C9-O10-H23 0°; hydrogen bond O10-H···N7 1.97 Å | 0.44
3: C1-C2-C4-C5 -121°; N7-C8-C9-O10 165°; C8-C9-O10-H23 -71° | 9.18
4: C1-C2-C4-C5 -115°; N7-C8-C9-O10 -179°; C8-C9-O10-H23 -179° | 9.20
5: C1-C2-C4-C5 64°; N7-C8-C9-O10 -180°; C8-C9-O10-H23 -180° | 9.77

## CC(C)c1ccnc(Cl)c1

1: C1-C2-C4-C5 62° | 0.00
2: C1-C2-C4-C5 -118° | 0.27

## CC(C)c1ccnc([N+](=O)[O-])c1

1: C1-C2-C4-C5 -118°; N7-C8-N9-O10 -179° | 0.00
2: C1-C2-C4-C5 -62°; N7-C8-N9-O10 0° | 0.46

## CCc1cc(C2CC2)ccn1

1: C1-C2-C3-C4 107°; C4-C5-C6-C7 -144° | 0.00
2: C1-C2-C3-C4 -107°; C4-C5-C6-C7 36° | 0.07
3: C1-C2-C3-C4 -107°; C4-C5-C6-C7 121° | 6.47
4: C1-C2-C3-C4 -99°; C4-C5-C6-C7 54° | 6.61
5: C1-C2-C3-C4 178°; C4-C5-C6-C7 56° | 10.32